**Effects of one substituent (computed, isolated molecules, 298.15 K, ±0.5 kcal/mol)**

**Bond dissociation enthalpy**

substituent	molecule	product	bond dissociation enthalpy (kcal/mol)
allyl	C=CCC(C=O)CSC	C=CCC([CH]SC)C=O + [H]	91.2
methyl	CSCC(C)C=O	CS[CH]C(C)C=O + [H]	91.5
H	CSCCC=O	CS[CH]CC=O + [H]	92.2
methoxycarbonyl	COC(=O)C(C=O)CSC	COC(=O)C([CH]SC)C=O + [H]	92.5
fluoro	CSCC(F)C=O	CS[CH]C(F)C=O + [H]	93.1
2-oxopropyl	CSCC(C=O)CC(C)=O	CS[CH]C(C=O)CC(C)=O + [H]	93.6

substituent	molecule	product	bond dissociation enthalpy (kcal/mol)
aminomethyl	NCc1cccc(-c2ccccc2)c1	NCc1c[c]cc(-c2ccccc2)c1 + [H]	112.4
isopropyl	CC(C)c1cccc(-c2ccccc2)c1	CC(C)c1c[c]cc(-c2ccccc2)c1 + [H]	112.4
cyclopropyl	c1ccc(-c2cccc(C3CC3)c2)cc1	[c]1cc(-c2ccccc2)cc(C2CC2)c1 + [H]	112.5
hydroxymethyl	OCc1cccc(-c2ccccc2)c1	OCc1c[c]cc(-c2ccccc2)c1 + [H]	112.6
phenyl	c1ccc(-c2cccc(-c3ccccc3)c2)cc1	[c]1cc(-c2ccccc2)cc(-c2ccccc2)c1 + [H]	112.6
vinyl	C=Cc1cccc(-c2ccccc2)c1	C=Cc1c[c]cc(-c2ccccc2)c1 + [H]	112.6
H	c1ccc(-c2ccccc2)cc1	[c]1cccc(-c2ccccc2)c1 + [H]	112.6
acetamido	CC(=O)Nc1cccc(-c2ccccc2)c1	CC(=O)Nc1c[c]cc(-c2ccccc2)c1 + [H]	112.7
ethynyl	C#Cc1cccc(-c2ccccc2)c1	C#Cc1c[c]cc(-c2ccccc2)c1 + [H]	112.9
methoxycarbonyl	COC(=O)c1cccc(-c2ccccc2)c1	COC(=O)c1c[c]cc(-c2ccccc2)c1 + [H]	112.9
carboxy	O=C(O)c1cccc(-c2ccccc2)c1	O=C(O)c1c[c]cc(-c2ccccc2)c1 + [H]	113.0
trifluoromethoxy	FC(F)(F)Oc1cccc(-c2ccccc2)c1	FC(F)(F)Oc1c[c]cc(-c2ccccc2)c1 + [H]	113.2
trifluoromethyl	FC(F)(F)c1cccc(-c2ccccc2)c1	FC(F)(F)c1c[c]cc(-c2ccccc2)c1 + [H]	113.2

**Oxidation of the sulfur atom with hydrogen peroxide with OO**

substituent	molecule	product	reaction enthalpy (kcal/mol)
phenyl	NC(=O)CSCc1ccccc1	NC(=O)CS(=O)Cc1ccccc1 + O	-54.6
methyl	CCSCC(N)=O	CCS(=O)CC(N)=O + O	-54.3
amino	NCSCC(N)=O	NCS(=O)CC(N)=O + O	-54.3
ethyl	CCCSCC(N)=O	CCCS(=O)CC(N)=O + O	-54.1
isopropyl	CC(C)CSCC(N)=O	CC(C)CS(=O)CC(N)=O + O	-54.0
acetyl	CC(=O)CSCC(N)=O	CC(=O)CS(=O)CC(N)=O + O	-53.8
hydroxymethyl	NC(=O)CSCCO	NC(=O)CS(=O)CCO + O	-53.7
acetamido	CC(=O)NCSCC(N)=O	CC(=O)NCS(=O)CC(N)=O + O	-53.6
tert-butyl	CC(C)(C)CSCC(N)=O	CC(C)(C)CS(=O)CC(N)=O + O	-53.5
vinyl	C=CCSCC(N)=O	C=CCS(=O)CC(N)=O + O	-52.2
cyano	N#CCSCC(N)=O	N#CCS(=O)CC(N)=O + O	-52.1
methoxycarbonyl	COC(=O)CSCC(N)=O	COC(=O)CS(=O)CC(N)=O + O	-51.8
hydroxy	NC(=O)CSCO	NC(=O)CS(=O)CO + O	-51.4
dimethylamino	CN(C)CSCC(N)=O	CN(C)CS(=O)CC(N)=O + O	-51.1
formyl	NC(=O)CSCC=O	NC(=O)CS(=O)CC=O + O	-50.7
carboxy	NC(=O)CSCC(=O)O	NC(=O)CS(=O)CC(=O)O + O	-50.5
acetoxy	CC(=O)OCSCC(N)=O	CC(=O)OCS(=O)CC(N)=O + O	-49.6
fluoro	NC(=O)CSCF	NC(=O)CS(=O)CF + O	-48.8
methylsulfonyl	CS(=O)(=O)CSCC(N)=O	CS(=O)(=O)CS(=O)CC(N)=O + O	-48.7
nitro	NC(=O)CSC[N+](=O)[O-]	NC(=O)CS(=O)C[N+](=O)[O-] + O	-48.2